Computed deprotonation enthalpies (isolated molecules, 298.15 K, from a machine-learned potential, ±0.5 kcal/mol):

N#Cn1cnc(C(O)F)n1

ion formed	atom	deprotonation enthalpy (kcal/mol)
N#Cn1cnc(C([O-])F)n1	O	344.0

CC(=NO)c1ccc(Cl)cc1

ion formed	atom	deprotonation enthalpy (kcal/mol)
CC(=N[O-])c1ccc(Cl)cc1	O	349.7

CC(=O)C(O)C(=O)OCC(C)(C)C

ion formed	atom	deprotonation enthalpy (kcal/mol)
CC(=O)[C-](O)C(=O)OCC(C)(C)C	C	340.0
[CH2-]C(=O)C(O)C(=O)OCC(C)(C)C	C	349.6
CC(=O)C([O-])C(=O)OCC(C)(C)C	O	356.1